# Reaction enthalpies from bond strengths, calculated (isolated molecules, 298.15 K, bond dissociation enthalpies in kcal/mol, machine-learned potential, ±0.4 kcal/mol)

CC(N)CF + bromine (BrBr) -> NBr + CC(Br)CF; broken N-C in CC(N)CF 87.3, Br-Br in bromine (BrBr) 46.0; formed N-Br in NBr 52.1, C-Br in CC(Br)CF 71.0; ΔH 133.3 - 123.1 = 10.2 kcal/mol